# Conformers, calculated (gas phase, atoms numbered as in the SMILES, hydrogens last, ±0.4 kJ/mol)

## O=C[C@H](CCl)Cc1cccs1

conformer: shape | relative energy (kJ/mol)
1: O1-C2-C3-C4 -8°; C2-C3-C4-Cl5 174°; C2-C3-C6-C7 68°; C3-C6-C7-C8 91° | 0.0
2: O1-C2-C3-C4 139°; C2-C3-C4-Cl5 -64°; C2-C3-C6-C7 -175°; C3-C6-C7-C8 79° | 1.7
3: O1-C2-C3-C4 143°; C2-C3-C4-Cl5 167°; C2-C3-C6-C7 73°; C3-C6-C7-C8 -81° | 3.9
4: O1-C2-C3-C4 -103°; C2-C3-C4-Cl5 -63°; C2-C3-C6-C7 -179°; C3-C6-C7-C8 -100° | 4.7
5: O1-C2-C3-C4 3°; C2-C3-C4-Cl5 170°; C2-C3-C6-C7 -67°; C3-C6-C7-C8 -75° | 5.5

## O=C[C@H](CCl)c1ccc([N+](=O)[O-])cc1

1: O1-C2-C3-C4 6°; C2-C3-C4-Cl5 174°; C2-C3-C6-C7 55°; C8-C9-N10-O11 -179° | 0.0
2: O1-C2-C3-C4 24°; C2-C3-C4-Cl5 70°; C2-C3-C6-C7 -126°; C8-C9-N10-O11 -180° | 2.2
3: O1-C2-C3-C4 -20°; C2-C3-C4-Cl5 -70°; C2-C3-C6-C7 42°; C8-C9-N10-O11 180° | 6.0
4: O1-C2-C3-C4 -137°; C2-C3-C4-Cl5 61°; C2-C3-C6-C7 -106°; C8-C9-N10-O11 180° | 7.9
5: O1-C2-C3-C4 105°; C2-C3-C4-Cl5 60°; C2-C3-C6-C7 -121°; C8-C9-N10-O11 -179° | 8.4

## O=C[C@H](CF)C(F)(F)F

1: O1-C2-C3-C4 -11°; C2-C3-C4-F5 160°; C2-C3-C6-F7 180° | 0.0
2: O1-C2-C3-C4 -45°; C2-C3-C4-F5 -63°; C2-C3-C6-F7 178° | 0.5

## O=C[C@H](CF)C1CC1

1: O1-C2-C3-C4 3°; C2-C3-C4-F5 171°; C2-C3-C6-C7 -83° | 0.0
2: O1-C2-C3-C4 117°; C2-C3-C4-F5 60°; C2-C3-C6-C7 -157° | 2.9
3: O1-C2-C3-C4 3°; C2-C3-C4-F5 164°; C2-C3-C6-C7 72° | 5.6
4: O1-C2-C3-C4 -84°; C2-C3-C4-F5 176°; C2-C3-C6-C7 -151° | 6.8
5: O1-C2-C3-C4 114°; C2-C3-C4-F5 60°; C2-C3-C6-C7 -31° | 10.6

## O=C[C@H](CF)[C@@H]1CO1

1: O1-C2-C3-C4 134°; C2-C3-C4-F5 -61°; C2-C3-C6-C7 -95° | 0.0
2: O1-C2-C3-C4 122°; C2-C3-C4-F5 61°; C2-C3-C6-C7 -99° | 2.2
3: O1-C2-C3-C4 8°; C2-C3-C4-F5 176°; C2-C3-C6-C7 37° | 2.3
4: O1-C2-C3-C4 -125°; C2-C3-C4-F5 -61°; C2-C3-C6-C7 -94° | 4.5
5: O1-C2-C3-C4 -23°; C2-C3-C4-F5 -71°; C2-C3-C6-C7 30° | 4.6

## O=C[C@H](CF)CC(=O)O

1: O1-C2-C3-C4 97°; C2-C3-C4-F5 172°; C2-C3-C6-C7 -67°; C3-C6-C7-O8 -3°; C6-C7-O9-H16 -180° | 0.0
2: O1-C2-C3-C4 148°; C2-C3-C4-F5 69°; C2-C3-C6-C7 61°; C3-C6-C7-O8 11°; C6-C7-O9-H16 -180° | 1.2
3: O1-C2-C3-C4 -36°; C2-C3-C4-F5 -72°; C2-C3-C6-C7 -68°; C3-C6-C7-O8 -5°; C6-C7-O9-H16 179° | 2.9
4: O1-C2-C3-C4 132°; C2-C3-C4-F5 -64°; C2-C3-C6-C7 -62°; C3-C6-C7-O8 152°; C6-C7-O9-H16 -179° | 4.9